Heats of reaction, computed (gas phase, 298.15 K, from a machine-learned potential, ±2 kJ/mol)

reaction: type; ΔH (kJ/mol)
ClCC(Br)CCl + Cl ⇌ ClCC(Cl)CCl + Br: exchange of bromine for chlorine; 9